## Electron affinities of radicals, computed (gas phase, 298.15 K, from a machine-learned potential, ±0.02 eV)

{"radical": "CC(=O)N[CH]S(=O)(=O)NCCN", "anion": "CC(=O)N[CH-]S(=O)(=O)NCCN", "electron_affinity_ev": 1.965}
{"radical": "CC(C)(C)c1cccc([O])c1", "anion": "CC(C)(C)c1cccc([O-])c1", "electron_affinity_ev": 2.244}
{"radical": "[CH2]C(=O)NCS(=O)(=O)NCCN", "anion": "[CH2-]C(=O)NCS(=O)(=O)NCCN", "electron_affinity_ev": 2.354}
{"radical": "CSc1ccc(C[O])nn1", "anion": "CSc1ccc(C[O-])nn1", "electron_affinity_ev": 2.459}
{"radical": "CC(=O)NCS(=O)(=O)[N]CCN", "anion": "CC(=O)NCS(=O)(=O)[N-]CCN", "electron_affinity_ev": 3.368}
{"radical": "CC(=O)[N]CS(=O)(=O)NCCN", "anion": "CC(=O)[N-]CS(=O)(=O)NCCN", "electron_affinity_ev": 3.621}